**Reaction energies, computed (gas phase, 298.15 K, ±3 kJ/mol)**

reaction: type | heat of reaction (kJ/mol) | Gibbs energy of reaction (kJ/mol)
c1cnc(C2CCC2)nc1 + chlorine (ClCl) ⇌ ClC1CC(c2ncccn2)C1 + hydrogen chloride (Cl): chlorination of a saturated carbon | -135.2 | -132.6
c1cnc(C2CO2)nc1 + water (O) ⇌ OCC(O)c1ncccn1: opening of the epoxide with water | -107.3 | -61.5
pyrimidine (c1cncnc1) + chlorine (ClCl) ⇌ Clc1ncccn1 + hydrogen chloride (Cl): chlorination of the aromatic ring | -124.2 | -122.2